Deprotonation enthalpies, calculated (gas phase, 298.15 K, ±0.5 kcal/mol):

C=CC=COP(=O)(O)O

ion formed	atom	deprotonation enthalpy (kcal/mol)
C=CC=COP(=O)([O-])O	O	320.0

C=COP(=O)(O)O

ion formed	atom	deprotonation enthalpy (kcal/mol)
C=COP(=O)([O-])O	O	322.6

CC=COP(=O)(O)O

ion formed	atom	deprotonation enthalpy (kcal/mol)
CC=COP(=O)([O-])O	O	323.2